Reaction enthalpies from bond strengths (calculated, isolated molecules, 298.15 K, bond dissociation enthalpies in kcal/mol, ±0.4 kcal/mol):

O=C(O)OCS + hydrogen, [H][H] -> OCS + formic acid, O=CO: ΔH 1.0 kcal/mol
  broken: O-C in O=C(O)OCS 100.9, H-H in hydrogen, [H][H] 104.1
  formed: O-H in OCS 105.6, C-H in formic acid, O=CO 98.4